Computed geometry (gas phase, Å, at the energy minimum)

22
C10H9FO2
C 3.0046 1.1384 1.6037
C 0.8301 0.0140 0.3365
C -0.3424 -0.5575 -0.3687
C -1.6917 0.0180 -0.1932
H 1.8683 1.0427 3.4097
H -0.1013 0.0142 2.2659
H -2.0851 -1.8969 -2.1863
C 1.8783 0.8376 2.3497
O -1.3252 -1.2203 0.4170
C 1.9832 0.3163 -0.3828
C -2.9978 -1.3679 -1.9148
H -3.5086 -1.9865 -1.1770
H 3.9852 1.1310 -0.2937
C 3.0830 0.8877 0.2467
C 0.7863 0.2722 1.7053
F 4.0619 1.6864 2.2225
O -3.2157 1.0009 -1.6679
H 2.0261 0.1068 -1.4434
H -0.1260 -1.0447 -1.3142
H -1.7938 0.8634 0.4776
C -2.6922 -0.0295 -1.3060
H -3.6275 -1.2264 -2.7867

Structure: CC(=O)[C@H]1O[C@@H]1c1ccc(F)cc1